## Calculated reaction thermochemistry (isolated molecules, 298.15 K, machine-learned potential, ±0.7 kcal/mol)

reaction: type | heat of reaction (kcal/mol) | Gibbs energy of reaction (kcal/mol) | log10 K
CCCC(=O)C=CCC(C)=O + chlorine (ClCl) = CC(=O)CC=CC(=O)CC(C)Cl + hydrogen chloride (Cl): chlorination of a saturated carbon | -31.3 | -30.2 | 22.1
CCCC(=O)C=CCC(C)=O + methylamine (CN) = CCCC(C=CCC(C)=O)=NC + water (O): imine formation with methylamine | 0.1 | 1.9 | -1.4
CCCC(=O)C=CCC(C)=O + hydrogen cyanide (C#N) = CCCC(=O)C=CCC(C)(O)C#N: addition of hydrogen cyanide to the carbonyl group | -12.4 | 0.6 | -0.4
CCCC(=O)C=CCC(C)=O + water (O) = CCCC(O)(O)C=CCC(C)=O: hydration of the carbonyl group | -2.6 | 10.5 | -7.7